**Computed reaction enthalpies from bond strengths (isolated molecules, 298.15 K, bond dissociation enthalpies in kcal/mol, from a machine-learned potential, ±0.6 kcal/mol)**

Cc1cccc(C(=O)NCC=O)c1 + F (hydrogen fluoride) -> O=CF + CNC(=O)c1cccc(C)c1; broken C-C in Cc1cccc(C(=O)NCC=O)c1 77.6, F-H in F (hydrogen fluoride) 136.3; formed C-F in O=CF 120.5, C-H in CNC(=O)c1cccc(C)c1 93.3; ΔH 213.9 - 213.8 = 0.1 kcal/mol

Cc1cccc(C(=O)NCN(C)C)c1 + N (ammonia) -> CN(C)CNN + Cc1cccc(C=O)c1; broken N-C in Cc1cccc(C(=O)NCN(C)C)c1 96.6, N-H in N (ammonia) 107.2; formed N-N in CN(C)CNN 66.0, C-H in Cc1cccc(C=O)c1 90.8; ΔH 203.8 - 156.8 = 47.0 kcal/mol

Cc1cccc(C(=O)NCO)c1 + C (methane) -> CNC(=O)c1cccc(C)c1 + CO (methanol); broken N-C in Cc1cccc(C(=O)NCO)c1 96.9, C-H in C (methane) 104.7; formed N-C in CNC(=O)c1cccc(C)c1 93.1, C-H in CO (methanol) 96.0; ΔH 201.6 - 189.1 = 12.5 kcal/mol